**Conformers of O[C@@H](Cl)c1ccco1 (computed, gas phase, atoms numbered as in the SMILES, hydrogens last, from a machine-learned potential, ±0.4 kJ/mol)**

conformer  shape                                 relative energy (kJ/mol)
1          H9-O1-C2-Cl3 -75°; O1-C2-C4-C5 133°   0.00
2          H9-O1-C2-Cl3 -73°; O1-C2-C4-C5 -118°  2.24
3          H9-O1-C2-Cl3 -63°; O1-C2-C4-C5 4°     2.92